**Calculated reaction energies (gas phase, 298.15 K, from a machine-learned potential, ±0.03 eV)**

reaction,type,ΔH (eV),Gibbs energy of reaction (eV)
N#CCCC(Cl)C=CCc1ccccc1 ⇌ N#CCC=CC=CCc1ccccc1 + hydrogen chloride (Cl),reverse of the addition of hydrogen chloride to the C=C bond,0.505,0.018
CC=CC=CCC#N + toluene (Cc1ccccc1) ⇌ N#CCC=CC=CCc1ccccc1 + methane (C),reverse of the exchange of groups with methane,-0.115,0.036
N#CCC=CC=CCc1ccccc1Cl + hydrogen chloride (Cl) ⇌ N#CCC=CC=CCc1ccccc1 + chlorine (ClCl),reverse of the chlorination of the aromatic ring,1.276,1.234
hydrogen cyanide (C#N) + CCC=CC=CCc1ccccc1 ⇌ N#CCC=CC=CCc1ccccc1 + methane (C),reverse of the exchange of groups with methane,-0.413,-0.380
N#CCC1C=CC(Cc2ccccc2)CC1 ⇌ N#CCC=CC=CCc1ccccc1 + ethylene (C=C),reverse of the Diels-Alder reaction with ethylene,1.736,1.109
N#CCC(Br)C(Br)C=CCc1ccccc1 ⇌ N#CCC=CC=CCc1ccccc1 + bromine (BrBr),reverse of the addition of bromine to the C=C bond,1.053,0.523
N#CCCC(O)C=CCc1ccccc1 ⇌ N#CCC=CC=CCc1ccccc1 + water (O),reverse of the addition of water to the C=C bond,0.325,-0.188
N#CCC=CC(Cl)CCc1ccccc1 ⇌ N#CCC=CC=CCc1ccccc1 + hydrogen chloride (Cl),reverse of the addition of hydrogen chloride to the C=C bond,0.379,-0.103